# Electron affinities of radicals, computed (gas phase, 298.15 K, ±2 kJ/mol)

| radical | anion | electron affinity (kJ/mol) |
| --- | --- | --- |
| N#C[CH]C1CCC1 | N#C[CH-]C1CCC1 | 141.9 |
| CC(=O)ON1CCOC([NH])C1 | CC(=O)ON1CCOC([NH-])C1 | 168.8 |
| [CH2]C(=O)ON1CCOC(N)C1 | [CH2-]C(=O)ON1CCOC(N)C1 | 184.4 |